Calculated tautomeric equilibria (isolated molecules, 298.15 K, ±0.5 kcal/mol):

| tautomer A | tautomer B | ΔH (A to B) (kcal/mol) | ΔG (A to B) (kcal/mol) | B at equilibrium (%) |
| --- | --- | --- | --- | --- |
| NC(=O)c1cccc(CO)n1 | N=C(O)c1cccc(CO)n1 | 12.4 | 12.8 | <1 |
| Cc1cc(N)[nH]n1 | CC1=NN=C(N)C1 | 11.2 | 11.8 | <1 |
| Cc1cc(N)[nH]n1 | Cc1cc(=N)[nH][nH]1 | 18.0 | 18.8 | <1 |
| Cc1cc(N)[nH]n1 | Cc1cc(N)n[nH]1 | -2.1 | -2.1 | 97 |
| Cc1cc(N)[nH]n1 | CC1=NNC(=N)C1 | 11.1 | 11.7 | <1 |
| C[Si](C)(C)C=CC(O)C=O | C[Si](C)(C)C=CC(O)=CO | 0.3 | 0.0 | 51 |
| C[Si](C)(C)C=CC(O)C=O | C[Si](C)(C)C=CC(=O)CO | -5.5 | -5.7 | >99 |
| CCc1ccc2nc(C3CC3)[nH]c2c1 | CCc1ccc2[nH]c(C3CC3)nc2c1 | 0.1 | 0.0 | 50 |
| NC(CO)C[N+](=O)[O-] | NC(C=[N+]([O-])O)CO | 12.9 | 12.8 | <1 |
| C#CCC(=O)Cc1ccccc1 | C#CCC(O)=Cc1ccccc1 | 7.2 | 7.6 | <1 |
| C#CCC(=O)Cc1ccccc1 | C#CC=C(O)Cc1ccccc1 | 2.8 | 3.1 | <1 |
| COCNC(=O)C(CC#N)C(N)=O | COCN=C(O)C(CC#N)C(N)=O | 10.8 | 11.8 | <1 |
| COCNC(=O)C(CC#N)C(N)=O | COCNC(O)=C(CC#N)C(N)=O | 8.8 | 9.9 | <1 |
| COCNC(=O)C(CC#N)C(N)=O | COCN=C(O)C(CC#N)=C(N)O | 19.1 | 20.2 | <1 |
| COCNC(=O)C(CC#N)C(N)=O | COCNC(=O)C(CC#N)=C(N)O | 9.8 | 10.3 | <1 |